Conformers, calculated (isolated molecules, atoms numbered as in the SMILES, hydrogens last, machine-learned potential, ±0.4 kJ/mol)

**OCc1ccc2ccc(C(F)(F)F)cc2n1**

conformer: shape, relative energy (kJ/mol)
- 1: H17-O1-C2-C3 2°; O1-C2-C3-C4 179°; C8-C9-C10-F11 59°; hydrogen bond O1-H···N16 1.99 Å, 0.0
- 2: H17-O1-C2-C3 -178°; O1-C2-C3-C4 -3°; C8-C9-C10-F11 180°, 10.1

**OCc1ccc2ccc(C3CC3)cc2n1**

- 1: H16-O1-C2-C3 -1°; O1-C2-C3-C4 -180°; C8-C9-C10-C11 -144°; hydrogen bond O1-H···N15 1.98 Å, 0.0
- 2: H16-O1-C2-C3 2°; O1-C2-C3-C4 178°; C8-C9-C10-C11 -99°; hydrogen bond O1-H···N15 1.98 Å, 2.9
- 3: H16-O1-C2-C3 -2°; O1-C2-C3-C4 -179°; C8-C9-C10-C11 155°; hydrogen bond O1-H···N15 1.98 Å, 3.1

**OCc1ccc2ccc(F)nc2c1**

- 1: H14-O1-C2-C3 -59°; O1-C2-C3-C4 -53°, 0.0
- 2: H14-O1-C2-C3 -173°; O1-C2-C3-C4 29°, 4.5

**OCc1ccc2ccc(S)nc2c1**

- 1: H14-O1-C2-C3 -57°; O1-C2-C3-C4 -54°; C8-C9-S10-H21 179°, 0.0
- 2: H14-O1-C2-C3 -174°; O1-C2-C3-C4 42°; C8-C9-S10-H21 -179°, 4.7
- 3: H14-O1-C2-C3 -179°; O1-C2-C3-C4 -180°; C8-C9-S10-H21 -179°, 4.7
- 4: H14-O1-C2-C3 -174°; O1-C2-C3-C4 23°; C8-C9-S10-H21 180°, 5.2
- 5: H14-O1-C2-C3 172°; O1-C2-C3-C4 -41°; C8-C9-S10-H21 1°, 9.1

**Oc1ccc2ccc(Br)cc2n1**

- 1: H13-O1-C2-C3 -180°, 0.0
- 2: H13-O1-C2-C3 1°, 22.8

18
Oc1ccc2ccc(Br)cc2n1 conformer 1, 0.0 kJ/mol
O 2.663 -2.471 0.381
C 1.770 -1.463 0.386
C 1.989 -0.428 1.334
C 1.103 0.605 1.357
C 0.008 0.614 0.453
C -0.951 1.649 0.418
C -1.996 1.609 -0.470
C -2.100 0.516 -1.351
Br -3.549 0.472 -2.560
C -1.189 -0.509 -1.354
C -0.111 -0.473 -0.443
N 0.785 -1.506 -0.463
H 2.380 -3.078 -0.312
H 2.838 -0.488 1.997
H 1.222 1.422 2.056
H -0.854 2.479 1.105
H -2.734 2.397 -0.502
H -1.273 -1.344 -2.032

18
Oc1ccc2ccc(Br)cc2n1 conformer 2, 22.8 kJ/mol
O 3.029 2.009 -0.032
C 1.941 1.235 0.184
C 1.672 0.731 1.488
C 0.566 -0.046 1.663
C -0.273 -0.324 0.557
C -1.439 -1.116 0.652
C -2.219 -1.350 -0.451
C -1.839 -0.788 -1.687
Br -2.929 -1.123 -3.191
C -0.716 -0.017 -1.824
C 0.093 0.232 -0.691
N 1.203 1.007 -0.861
H 3.513 2.111 0.790
H 2.331 0.967 2.312
H 0.322 -0.451 2.637
H -1.712 -1.538 1.610
H -3.114 -1.951 -0.387
H -0.428 0.413 -2.771

**Oc1ccc2ccc(Br)nc2c1**

- 1: H13-O1-C2-C3 -179°, 0.0
- 2: H13-O1-C2-C3 1°, 4.5

18
Oc1ccc2ccc(Br)nc2c1 conformer 1, 0.0 kJ/mol
O -3.055 -1.896 -0.137
C -1.969 -1.088 -0.013
C -2.169 0.100 0.726
C -1.131 0.973 0.905
C 0.145 0.701 0.356
C 1.253 1.563 0.508
C 2.454 1.229 -0.057
C 2.514 0.013 -0.774
Br 4.180 -0.450 -1.556
N 1.534 -0.818 -0.946
C 0.332 -0.491 -0.385
C -0.747 -1.384 -0.561
H -2.812 -2.674 -0.645
H -3.149 0.293 1.137
H -1.276 1.883 1.471
H 1.145 2.481 1.070
H 3.329 1.854 0.030
H -0.577 -2.288 -1.130

18
Oc1ccc2ccc(Br)nc2c1 conformer 2, 4.5 kJ/mol
O 2.751 -1.083 -2.012
C 1.827 -0.595 -1.142
C 2.217 0.150 -0.006
C 1.270 0.630 0.859
C -0.102 0.389 0.627
C -1.126 0.856 1.483
C -2.432 0.581 1.188
C -2.685 -0.170 0.016
Br -4.499 -0.546 -0.395
N -1.792 -0.626 -0.804
C -0.481 -0.357 -0.516
C 0.502 -0.847 -1.398
H 3.629 -0.844 -1.709
H 3.269 0.337 0.173
H 1.566 1.201 1.729
H -0.867 1.427 2.364
H -3.250 0.914 1.807
H 0.202 -1.416 -2.265